Distorted molecules: computed positions (bohr) and forces (hartree/bohr, ±0.00018); atoms in the order of the SMILES, hydrogens last

FC(F)(F)/C=C/C=C/c1ccco1

Energy above the relaxed shape: 0.0553 hartree

| atom | x (bohr) | y (bohr) | z (bohr) | Fx (hartree/bohr) | Fy (hartree/bohr) | Fz (hartree/bohr) |
| --- | --- | --- | --- | --- | --- | --- |
| F1 | 3.656 | -5.156 | -5.768 | -0.0028 | -0.0135 | 0.0043 |
| C2 | 2.234 | -6.590 | -4.156 | 0.0126 | 0.0358 | -0.0119 |
| F3 | 0.547 | -7.807 | -5.584 | -0.0021 | 0.0012 | 0.0059 |
| F4 | 3.742 | -8.324 | -3.148 | 0.0006 | -0.0024 | 0.0023 |
| C5 | 1.078 | -4.858 | -2.218 | -0.0155 | -0.0244 | 0.0080 |
| C6 | 1.396 | -2.344 | -2.039 | 0.0069 | -0.0115 | -0.0388 |
| C7 | 0.043 | -0.785 | -0.319 | -0.0268 | -0.0894 | 0.0323 |
| C8 | 0.394 | 1.589 | -0.106 | 0.0207 | 0.1233 | -0.0116 |
| C9 | -0.862 | 3.266 | 1.672 | 0.0392 | 0.0507 | -0.0145 |
| C10 | -0.639 | 6.092 | 2.018 | -0.0599 | -0.1698 | 0.0434 |
| C11 | -2.250 | 6.387 | 4.138 | 0.0204 | 0.0350 | -0.0260 |
| C12 | -3.196 | 4.138 | 4.744 | -0.0617 | -0.0180 | 0.0974 |
| O13 | -2.291 | 2.186 | 3.515 | 0.0122 | 0.0104 | -0.0411 |
| H14 | -0.206 | -5.948 | -0.981 | 0.0081 | 0.0129 | -0.0026 |
| H15 | 2.534 | -1.385 | -3.533 | -0.0060 | -0.0087 | 0.0175 |
| H16 | -1.251 | -1.708 | 1.117 | 0.0160 | 0.0079 | -0.0215 |
| H17 | 1.648 | 2.715 | -1.456 | -0.0155 | -0.0218 | 0.0186 |
| H18 | 0.317 | 7.143 | 0.818 | 0.0419 | 0.0548 | -0.0474 |
| H19 | -2.476 | 8.211 | 4.916 | -0.0144 | 0.0081 | 0.0153 |
| H20 | -4.542 | 3.515 | 6.344 | 0.0261 | 0.0192 | -0.0295 |

Bond to hydrogen, length, relaxed length, force on H away from its neighbour:
C5–H14 2.090 2.045 -0.0132
C6–H15 2.109 2.046 -0.0196
C7–H16 2.142 2.047 -0.0275
C8–H17 2.159 2.046 -0.0320
C10–H18 1.860 2.032 0.0831
C11–H19 1.996 2.032 0.0150
C12–H20 2.182 2.029 -0.0432

COC/C=C/CP(C)(C)=O

Energy above the relaxed shape: 0.1493 hartree

| atom | x (bohr) | y (bohr) | z (bohr) | Fx (hartree/bohr) | Fy (hartree/bohr) | Fz (hartree/bohr) |
| --- | --- | --- | --- | --- | --- | --- |
| C1 | -4.811 | -3.227 | -2.015 | -0.1339 | -0.1628 | 0.0095 |
| O2 | -3.467 | -5.512 | -1.345 | -0.0405 | -0.0242 | -0.0649 |
| C3 | -2.191 | -5.284 | 0.705 | 0.0907 | -0.0094 | 0.1244 |
| C4 | 0.100 | -3.423 | 0.660 | 0.0008 | 0.0052 | 0.0012 |
| C5 | 0.159 | -1.292 | 2.220 | 0.0853 | -0.0395 | -0.0794 |
| C6 | 2.622 | 0.469 | 1.945 | -0.0861 | -0.0312 | -0.1218 |
| P7 | 1.393 | 3.580 | 0.881 | 0.0425 | -0.0479 | -0.0400 |
| C8 | 0.274 | 3.326 | -2.295 | 0.0525 | -0.0658 | -0.0440 |
| C9 | 4.167 | 5.298 | 0.896 | 0.0427 | 0.0402 | -0.1246 |
| O10 | -0.437 | 4.730 | 2.447 | -0.0665 | 0.0316 | 0.0605 |
| H11 | -3.507 | -2.166 | -2.551 | 0.0989 | 0.1190 | -0.0397 |
| H12 | -6.221 | -2.888 | -0.487 | 0.0174 | 0.0153 | -0.0125 |
| H13 | -5.877 | -4.118 | -3.737 | 0.0128 | 0.0331 | 0.0280 |
| H14 | -3.221 | -4.617 | 2.322 | -0.0229 | 0.0133 | 0.0095 |
| H15 | -1.484 | -7.200 | 1.807 | -0.0126 | 0.0328 | -0.0466 |
| H16 | 1.686 | -4.027 | -0.812 | -0.0306 | 0.0227 | 0.0367 |
| H17 | -1.241 | -0.696 | 3.455 | -0.0264 | 0.0052 | 0.0204 |
| H18 | 3.209 | 0.885 | 3.635 | 0.0506 | 0.0173 | 0.0950 |
| H19 | 3.982 | -0.247 | 0.398 | -0.0183 | 0.0074 | 0.0357 |
| H20 | -1.253 | 1.869 | -2.479 | 0.0062 | 0.0239 | 0.0044 |
| H21 | 1.943 | 2.293 | -3.545 | -0.0351 | 0.0229 | 0.0315 |
| H22 | 0.075 | 5.062 | -3.321 | -0.0131 | 0.0097 | 0.0036 |
| H23 | 5.852 | 4.529 | -0.430 | -0.0410 | 0.0130 | 0.0300 |
| H24 | 4.923 | 5.684 | 2.575 | 0.0266 | 0.0034 | 0.0763 |
| H25 | 3.823 | 7.341 | 0.145 | -0.0001 | -0.0353 | 0.0067 |

Bond to hydrogen, length, relaxed length, force on H away from its neighbour:
C1–H11 1.764 2.065 0.1567
C1–H12 2.107 2.069 -0.0183
C1–H13 2.213 2.051 -0.0413
C3–H14 2.030 2.072 0.0236
C3–H15 2.321 2.058 -0.0530
C4–H16 2.247 2.053 -0.0518
C5–H17 1.960 2.050 0.0333
C6–H18 1.837 2.066 0.1075
C6–H19 2.181 2.063 -0.0392
C8–H20 2.119 2.057 -0.0213
C8–H21 2.327 2.058 -0.0523
C8–H22 2.026 2.058 0.0078
C9–H23 2.278 2.058 -0.0522
C9–H24 1.881 2.058 0.0795
C9–H25 2.204 2.057 -0.0350